## Calculated vibrations (gas phase, harmonic)

### O=C[C@H]1CCC[C@@H]2O[C@H](COc3ccccc3)S[C@H]12, C15H18O3S

Harmonic vibrations (cm^-1): 19, 34, 37, 66, 84, 110, 138, 166, 183, 212, 240, 241, 253, 303, 331, 351, 397, 419, 444, 446, 507, 515, 522, 578, 586, 622, 653, 702, 708, 764, 771, 804, 816, 832, 846, 866, 885, 897, 909, 941, 960, 966, 978, 996, 1014, 1035, 1044, 1054, 1061, 1080, 1099, 1104, 1112, 1120, 1143, 1158, 1170, 1196, 1198, 1217, 1244, 1246, 1268, 1277, 1282, 1295, 1314, 1330, 1353, 1360, 1366, 1375, 1383, 1390, 1398, 1409, 1424, 1440, 1479, 1491, 1494, 1497, 1502, 1535, 1637, 1653, 1776, 2918, 3002, 3016, 3018, 3028, 3036, 3040, 3046, 3074, 3076, 3094, 3096, 3101, 3184, 3191, 3205, 3212, 3219
Zero-point energy: 192.5 kcal/mol
Entropy at 298.15 K (vibrations below 60 cm^-1 counted as 60): 552.4 J/(mol K)
Rotational constants (GHz): 0.705, 0.157, 0.149

### C#CC[C@H](C=C)S/C=C/CCl, C9H11ClS

Harmonic vibrations (cm^-1): 24, 44, 70, 89, 103, 129, 144, 174, 249, 272, 288, 329, 347, 396, 440, 467, 527, 643, 646, 658, 709, 780, 818, 848, 852, 939, 941, 958, 979, 998, 1021, 1032, 1098, 1147, 1176, 1217, 1238, 1268, 1299, 1320, 1323, 1337, 1371, 1455, 1486, 1490, 1665, 1687, 2176, 3051, 3061, 3089, 3100, 3146, 3151, 3155, 3168, 3176, 3245, 3464
Zero-point energy: 107.9 kcal/mol
Entropy at 298.15 K (vibrations below 60 cm^-1 counted as 60): 483.9 J/(mol K)
Rotational constants (GHz): 1.188, 0.363, 0.328

### C#CC[C@H](C=C)S/C=C\CCl, C9H11ClS

Harmonic vibrations (cm^-1): 20, 38, 54, 81, 83, 93, 159, 206, 240, 267, 298, 303, 333, 413, 459, 523, 548, 648, 649, 660, 692, 766, 799, 819, 856, 932, 943, 955, 971, 985, 1013, 1058, 1080, 1145, 1182, 1202, 1249, 1258, 1289, 1315, 1332, 1356, 1379, 1462, 1484, 1485, 1658, 1688, 2180, 3043, 3078, 3088, 3094, 3143, 3149, 3155, 3164, 3184, 3239, 3464
Zero-point energy: 107.8 kcal/mol
Entropy at 298.15 K (vibrations below 60 cm^-1 counted as 60): 488.2 J/(mol K)
Rotational constants (GHz): 1.671, 0.309, 0.288

### CC(C)OB(O)c1ncc(N)cc1[Si](C)(C)C, C11H21BN2O2Si

Harmonic vibrations (cm^-1): 25, 50, 66, 72, 76, 102, 119, 128, 134, 152, 175, 199, 206, 212, 229, 237, 246, 255, 264, 275, 289, 294, 344, 365, 395, 411, 457, 466, 507, 541, 579, 611, 636, 655, 684, 691, 698, 708, 738, 762, 768, 777, 798, 832, 861, 866, 867, 908, 929, 936, 940, 951, 960, 1072, 1106, 1110, 1152, 1174, 1177, 1209, 1239, 1253, 1279, 1281, 1290, 1322, 1368, 1380, 1384, 1413, 1422, 1442, 1455, 1458, 1466, 1467, 1470, 1476, 1480, 1484, 1491, 1494, 1503, 1517, 1591, 1625, 1665, 3023, 3030, 3030, 3037, 3040, 3064, 3101, 3102, 3104, 3109, 3114, 3123, 3126, 3132, 3146, 3152, 3153, 3167, 3570, 3674, 3700
Zero-point energy: 198.5 kcal/mol
Entropy at 298.15 K (vibrations below 60 cm^-1 counted as 60): 616.4 J/(mol K)
Rotational constants (GHz): 0.575, 0.311, 0.224

### COC/C(=N/O)C(C)(C)C, C7H15NO2

Harmonic vibrations (cm^-1): 54, 81, 104, 149, 200, 234, 236, 249, 272, 309, 323, 325, 381, 393, 413, 431, 454, 474, 621, 666, 744, 866, 938, 947, 956, 958, 969, 1041, 1057, 1068, 1130, 1186, 1191, 1222, 1246, 1256, 1306, 1323, 1376, 1396, 1401, 1406, 1430, 1478, 1485, 1494, 1498, 1501, 1506, 1508, 1516, 1519, 1536, 1684, 3008, 3033, 3034, 3038, 3041, 3072, 3100, 3103, 3107, 3122, 3136, 3142, 3144, 3167, 3841
Zero-point energy: 138.1 kcal/mol
Entropy at 298.15 K (vibrations below 60 cm^-1 counted as 60): 442.8 J/(mol K)
Rotational constants (GHz): 1.658, 1.100, 0.859

### COC/C(=N\O)C(C)(C)C, C7H15NO2

Harmonic vibrations (cm^-1): 54, 75, 94, 152, 176, 221, 229, 244, 254, 288, 303, 346, 350, 367, 392, 404, 443, 554, 583, 589, 739, 862, 950, 954, 962, 969, 1013, 1031, 1054, 1062, 1156, 1189, 1203, 1238, 1245, 1260, 1284, 1319, 1388, 1394, 1400, 1416, 1430, 1479, 1482, 1493, 1496, 1498, 1500, 1509, 1512, 1520, 1534, 1684, 2990, 2998, 3020, 3033, 3034, 3040, 3055, 3101, 3103, 3117, 3132, 3143, 3150, 3153, 3851
Zero-point energy: 137.6 kcal/mol
Entropy at 298.15 K (vibrations below 60 cm^-1 counted as 60): 449.6 J/(mol K)
Rotational constants (GHz): 1.470, 1.113, 0.743